## Computed tautomeric equilibria (isolated molecules, 298.15 K, from a machine-learned potential, ±1 kcal/mol)

tautomer A: tautomer B | ΔH (A to B) (kcal/mol) | ΔG (A to B) (kcal/mol)
- CN(C)c1ncc(CCC(=O)c2nn[nH]n2)c(C#N)c1[Si](C)(C)C: CN(C)c1ncc(CCC(=O)c2nnn[nH]2)c(C#N)c1[Si](C)(C)C | -0.7 | -0.8
- CN(C)c1ncc(CCC(=O)c2nn[nH]n2)c(C#N)c1[Si](C)(C)C: CN(C)c1ncc(CC=C(O)c2nn[nH]n2)c(C#N)c1[Si](C)(C)C | 6.8 | 6.4
- CN(C)c1ncc(CCC(=O)c2nn[nH]n2)c(C#N)c1[Si](C)(C)C: CN(C)c1ncc(CC=C(O)c2nnn[nH]2)c(C#N)c1[Si](C)(C)C | 8.0 | 7.8